Dissociation curves, computed (isolated molecules, molecules kept rigid in the shapes that they have in contact, zero with the same shapes far apart, ±0.1 kcal/mol)

BCCC#C and chloromethane, CCl, B···Cl:

distance (Å): energy (kcal/mol)
- 1.92: -1.6
- 2.12: -7.6
- 2.32: -8.8
- 2.52: -8.2
- 2.72: -7.1
- 3.02: -5.2
- 3.32: -3.7
- 3.82: -2.1
- 4.32: -1.2
- 5.32: -0.4
- 6.32: -0.2
- 8.32: 0.0

C/C=C/C(C)C and methylamine, CN, C···N:

- 3.01: -1.6
- 3.21: -3.1
- 3.41: -3.5
- 3.61: -3.3
- 3.81: -2.9
- 4.11: -2.2
- 4.41: -1.6
- 4.91: -0.9
- 5.41: -0.6
- 6.41: -0.2
- 7.41: -0.1
- 9.41: 0.0

CC#CCO[SiH3] and acetic acid, CC(=O)O, O···H:

- 1.37: -1.9
- 1.57: -7.9
- 1.77: -9.1
- 1.97: -8.5
- 2.17: -7.2
- 2.47: -5.3
- 2.77: -3.8
- 3.27: -2.1
- 3.77: -1.2
- 4.77: -0.5
- 5.77: -0.2
- 7.77: -0.1

hydrogen sulfide, S and pyrrole, c1cc[nH]c1, S···C:

- 3.17: -1.8
- 3.37: -3.5
- 3.57: -3.9
- 3.77: -3.7
- 3.97: -3.2
- 4.27: -2.5
- 4.57: -1.9
- 5.07: -1.1
- 5.57: -0.7
- 6.57: -0.3
- 7.57: -0.1
- 9.57: 0.0

O=C[N+](=O)[O-] and dimethyl ether, COC, C···O:

- 2.13: -3.8
- 2.33: -8.1
- 2.53: -9.1
- 2.73: -8.6
- 2.93: -7.4
- 3.23: -5.7
- 3.53: -4.2
- 4.03: -2.5
- 4.53: -1.6
- 5.53: -0.7
- 6.53: -0.4
- 8.53: -0.1

NCCC=C=O and c1cnc[nH]1, N···H:

- 1.60: -4.1
- 1.80: -8.0
- 2.00: -8.9
- 2.20: -8.4
- 2.40: -7.4
- 2.70: -5.7
- 3.00: -4.3
- 3.50: -2.6
- 4.00: -1.6
- 5.00: -0.7
- 6.00: -0.3
- 8.00: -0.2